Calculated effects of one substituent (isolated molecules, 298.15 K, from a machine-learned potential, ±1.8 kJ/mol)

Bond dissociation enthalpy:

substituent      molecule                product                         bond dissociation enthalpy (kJ/mol)
dimethylamino    CN(C)c1ccc(O)[nH]1      CN(C)c1c[c]c(O)[nH]1 + [H]      497
amino            Nc1ccc(O)[nH]1          Nc1c[c]c(O)[nH]1 + [H]          501
isopropyl        CC(C)c1ccc(O)[nH]1      CC(C)c1c[c]c(O)[nH]1 + [H]      502
benzyl           Oc1ccc(Cc2ccccc2)[nH]1  Oc1[c]cc(Cc2ccccc2)[nH]1 + [H]  502
methyl           Cc1ccc(O)[nH]1          Cc1c[c]c(O)[nH]1 + [H]          503
H                Oc1ccc[nH]1             Oc1[c]cc[nH]1 + [H]             503
methoxycarbonyl  COC(=O)c1ccc(O)[nH]1    COC(=O)c1c[c]c(O)[nH]1 + [H]    503
ethynyl          C#Cc1ccc(O)[nH]1        C#Cc1c[c]c(O)[nH]1 + [H]        504

substituent      molecule               product                     bond dissociation enthalpy (kJ/mol)
acetyl           COC(=O)C(O)C(C)=O      C[O] + CC(=O)C(O)[C]=O      415
methoxycarbonyl  COC(=O)C(O)C(=O)OC     C[O] + COC(=O)C(O)[C]=O     417
formyl           COC(=O)C(O)C=O         C[O] + O=[C]C(O)C=O         417
methylthio       COC(=O)C(O)SC          C[O] + CSC(O)[C]=O          425
isopropyl        COC(=O)C(O)C(C)C       C[O] + CC(C)C(O)[C]=O       426
fluoro           COC(=O)C(O)F           C[O] + O=[C]C(O)F           429
trifluoromethyl  COC(=O)C(O)C(F)(F)F    C[O] + O=[C]C(O)C(F)(F)F    430
methylsulfonyl   COC(=O)C(O)S(C)(=O)=O  C[O] + CS(=O)(=O)C(O)[C]=O  432

Proton affinity:

substituent      molecule         product              proton affinity (kJ/mol)
trifluoromethyl  C=CCOCC(F)(F)F   C=CC[OH+]CC(F)(F)F   773
4-pyridyl        C=CCOCc1ccncc1   C=CC[OH+]Cc1ccncc1   817
vinyl            C=CCOCC=C        C=CC[OH+]CC=C        833
isopropyl        C=CCOCC(C)C      C=CC[OH+]CC(C)C      836
ethyl            C=CCOCCC         C=CC[OH+]CCC         836
phenyl           C=CCOCc1ccccc1   C=CC[OH+]Cc1ccccc1   845
acetyl           C=CCOCC(C)=O     C=CC[OH+]CC(C)=O     848
benzyl           C=CCOCCc1ccccc1  C=CC[OH+]CCc1ccccc1  856